Computed heats of reaction (isolated molecules, 298.15 K, from a machine-learned potential, ±0.7 kcal/mol)

reaction	type	ΔH (kcal/mol)	Gibbs energy of reaction (kcal/mol)
COc1ccc(C(C=O)CC2CCC2)cc1 + chlorine (ClCl) -> COc1ccc(C(C=O)CC2CCC2)c(Cl)c1 + hydrogen chloride (Cl)	chlorination of the aromatic ring	-28.9	-28.0
COc1ccc(C(C=O)CC2CCC2)cc1 + water (O) -> COc1ccc(C(CC2CCC2)C(O)O)cc1	hydration of the carbonyl group	-6.9	5.2
COc1ccc(C(C=O)CC2CCC2)cc1 + chlorine (ClCl) -> COc1ccc(C(C=O)C(Cl)C2CCC2)cc1 + hydrogen chloride (Cl)	chlorination of a saturated carbon	-30.8	-29.6
COc1ccc(C(C=O)CC2CCC2)cc1 + methanol (CO) -> COc1ccc(C(CC2CCC2)C(O)OC)cc1	addition of methanol to the carbonyl group	-12.0	1.4
COc1ccc(C(C=O)CC2CCC2)cc1 + methylamine (CN) -> CN=CC(CC1CCC1)c1ccc(OC)cc1 + water (O)	imine formation with methylamine	-4.2	-2.7
COc1ccc(C(C=O)CC2CCC2)cc1 + hydrogen ([H][H]) -> COc1ccc(C(CO)CC2CCC2)cc1	hydrogenation of the C=O bond	-17.4	-8.2
COc1ccc(C(C=O)CC2CCC2)cc1 + hydroxylamine (NO) -> COc1ccc(C(C=NO)CC2CCC2)cc1 + water (O)	oxime formation	-12.0	-10.5
COc1ccc(C(C=O)CC2CCC2)cc1 + methane (C) -> acetaldehyde (CC=O) + COc1ccc(CCC2CCC2)cc1	exchange of groups with methane	4.0	1.8
COc1ccc(C(C=O)CCCO)cc1 + nitric acid (O[N+](=O)[O-]) -> COc1ccc(C(C=O)CCCO)cc1[N+](=O)[O-] + water (O)	nitration of the aromatic ring with nitric acid	-23.7	-22.6
COc1ccc(C(C=O)CCCO)cc1 + chlorine (ClCl) -> COc1ccc(C(C=O)CCC(O)Cl)cc1 + hydrogen chloride (Cl)	chlorination of a saturated carbon	-33.5	-33.7
COc1ccc(C(C=O)CCCO)cc1 + nitric acid (O[N+](=O)[O-]) -> COc1ccc(C(C=O)CCCO)c([N+](=O)[O-])c1 + water (O)	nitration of the aromatic ring with nitric acid	-27.7	-26.5
COc1ccc(C(C=O)CCCO)cc1 + water (O) -> COc1ccc(C(CCCO)C(O)O)cc1	hydration of the carbonyl group	-5.9	6.0
COc1ccc(C(C=O)CCCO)cc1 + hydrogen ([H][H]) -> COc1ccc(C(CO)CCCO)cc1	hydrogenation of the C=O bond	-15.8	-8.4
COc1ccc(C(C=O)CCCO)cc1 + chlorine (ClCl) -> COc1ccc(C(C=O)C(Cl)CCO)cc1 + hydrogen chloride (Cl)	chlorination of a saturated carbon	-29.4	-29.1
COc1ccc(C(C=O)CCCO)cc1 + chlorine (ClCl) -> COc1ccc(C(C=O)CCCO)cc1Cl + hydrogen chloride (Cl)	chlorination of the aromatic ring	-25.7	-26.4
COc1ccc(C(C=O)CCCO)cc1 -> C=CCC(C=O)c1ccc(OC)cc1 + water (O)	loss of water	9.7	-2.9
COc1ccc(CC(C=O)C(C)(C)C)cc1 + nitric acid (O[N+](=O)[O-]) -> COc1ccc(CC(C=O)C(C)(C)C)cc1[N+](=O)[O-] + water (O)	nitration of the aromatic ring with nitric acid	-25.7	-24.1
COc1ccc(CC(C=O)C(C)(C)C)cc1 + hydroxylamine (NO) -> COc1ccc(CC(C=NO)C(C)(C)C)cc1 + water (O)	oxime formation	-13.0	-11.7
COc1ccc(CC(C=O)C(C)(C)C)cc1 + methylamine (CN) -> CN=CC(Cc1ccc(OC)cc1)C(C)(C)C + water (O)	imine formation with methylamine	-5.0	-3.5
COc1ccc(CC(C=O)C(C)(C)C)cc1 + methane (C) -> formaldehyde (C=O) + COc1ccc(CC(C)C(C)(C)C)cc1	exchange of groups with methane	11.1	9.8
COc1ccc(CC(C=O)C(C)(C)C)cc1 + chlorine (ClCl) -> COc1ccc(CC(C=O)C(C)(C)C)c(Cl)c1 + hydrogen chloride (Cl)	chlorination of the aromatic ring	-30.9	-29.9
COc1ccc(CC(C=O)C(C)(C)C)cc1 + chlorine (ClCl) -> CC(C)(C)C(C=O)Cc1ccc(OCCl)cc1 + hydrogen chloride (Cl)	chlorination of a saturated carbon	-30.3	-29.4
COc1ccc(CC(C=O)C(C)(C)C)cc1 + chlorine (ClCl) -> COc1ccc(CC(Cl)(C=O)C(C)(C)C)cc1 + hydrogen chloride (Cl)	chlorination of a saturated carbon	-29.6	-28.3
COc1ccc(CC(C=O)C(C)(C)C)cc1 + hydrogen peroxide (OO) -> COc1ccc(CC(C(=O)O)C(C)(C)C)cc1 + water (O)	oxidation of the C(=O)-H group with hydrogen peroxide	-89.6	-88.0
COc1ccc(CC(C=O)S(C)=O)cc1 + nitric acid (O[N+](=O)[O-]) -> COc1ccc(CC(C=O)S(C)=O)cc1[N+](=O)[O-] + water (O)	nitration of the aromatic ring with nitric acid	-23.8	-22.1
COc1ccc(CC(C=O)S(C)=O)cc1 + chlorine (ClCl) -> COc1ccc(CC(C=O)S(C)=O)c(Cl)c1 + hydrogen chloride (Cl)	chlorination of the aromatic ring	-29.8	-28.3
COc1ccc(CC(C=O)S(C)=O)cc1 + methanol (CO) -> COc1ccc(CC(C(O)OC)S(C)=O)cc1	addition of methanol to the carbonyl group	-15.8	-1.7
COc1ccc(CC(C=O)S(C)=O)cc1 + hydrogen ([H][H]) -> COc1ccc(CC(CO)S(C)=O)cc1	hydrogenation of the C=O bond	-21.8	-11.9
COc1ccc(CC(C=O)S(C)=O)cc1 + methane (C) -> formaldehyde (C=O) + COc1ccc(CC(C)S(C)=O)cc1	exchange of groups with methane	8.8	7.8
COc1ccc(CC(C=O)S(C)=O)cc1 + methylamine (CN) -> CN=CC(Cc1ccc(OC)cc1)S(C)=O + water (O)	imine formation with methylamine	-6.9	-5.3
COc1ccc(CC(C=O)S(C)=O)cc1 + hydrogen peroxide (OO) -> COc1ccc(CC(C(=O)O)S(C)=O)cc1 + water (O)	oxidation of the C(=O)-H group with hydrogen peroxide	-88.3	-86.4
COc1ccc(CC(C=O)S(C)=O)cc1 + methane (C) -> acetaldehyde (CC=O) + COc1ccc(CCS(C)=O)cc1	exchange of groups with methane	1.6	-0.5
CP(C)C(C=O)CS(C)(=O)=O + hydrogen ([H][H]) -> CP(C)C(CO)CS(C)(=O)=O	hydrogenation of the C=O bond	-17.4	-8.1
CP(C)C(C=O)CS(C)(=O)=O + chlorine (ClCl) -> CP(C)C(C=O)CS(=O)(=O)CCl + hydrogen chloride (Cl)	chlorination of a saturated carbon	-23.4	-22.7
CP(C)C(C=O)CS(C)(=O)=O + methylamine (CN) -> CN=CC(CS(C)(=O)=O)P(C)C + water (O)	imine formation with methylamine	-5.6	-4.5
CP(C)C(C=O)CS(C)(=O)=O + hydrogen peroxide (OO) -> CP(C)C(CS(C)(=O)=O)C(=O)O + water (O)	oxidation of the C(=O)-H group with hydrogen peroxide	-88.4	-86.8
CP(C)C(C=O)CS(C)(=O)=O + chlorine (ClCl) -> CP(CCl)C(C=O)CS(C)(=O)=O + hydrogen chloride (Cl)	chlorination of a saturated carbon	-25.7	-24.9
CP(C)C(C=O)CS(C)(=O)=O + hydroxylamine (NO) -> CP(C)C(C=NO)CS(C)(=O)=O + water (O)	oxime formation	-11.9	-10.2
CP(C)C(C=O)CS(C)(=O)=O + methane (C) -> CC(C=O)P(C)C + dimethyl sulfone (CS(C)(=O)=O)	exchange of groups with methane	3.5	1.0
CP(C)C(C=O)CS(C)(=O)=O + methanol (CO) -> COC(O)C(CS(C)(=O)=O)P(C)C	addition of methanol to the carbonyl group	-12.7	0.6
CP(C)CC(C=O)C=O + hydrogen cyanide (C#N) -> CP(C)CC(C=O)C(O)C#N	addition of hydrogen cyanide to the carbonyl group	-16.2	-4.5
CP(C)CC(C=O)C=O + water (O) -> CP(C)CC(C=O)C(O)O	hydration of the carbonyl group	-9.7	2.0
CP(C)CC(C=O)C=O + chlorine (ClCl) -> CP(C)C(Cl)C(C=O)C=O + hydrogen chloride (Cl)	chlorination of a saturated carbon	-28.3	-27.8
CP(C)CC(C=O)C=O + hydrogen ([H][H]) -> CP(C)CC(C=O)CO	hydrogenation of the C=O bond	-20.7	-11.6
CP(C)CC(C=O)C=O + chlorine (ClCl) -> CP(C)CC(Cl)(C=O)C=O + hydrogen chloride (Cl)	chlorination of a saturated carbon	-28.3	-27.7
CP(C)CC(C=O)C=O + hydrogen peroxide (OO) -> CP(C)CC(C=O)C(=O)O + water (O)	oxidation of the C(=O)-H group with hydrogen peroxide	-88.5	-87.4
CP(C)CC(C=O)C=O + hydroxylamine (NO) -> CP(C)CC(C=O)C=NO + water (O)	oxime formation	-14.1	-12.8
CP(C)CC(C=O)C=O + methane (C) -> formaldehyde (C=O) + CC(C=O)CP(C)C	exchange of groups with methane	8.0	6.6
CS(=O)(=O)CC(C=O)C(F)F + hydrogen cyanide (C#N) -> CS(=O)(=O)CC(C(F)F)C(O)C#N	addition of hydrogen cyanide to the carbonyl group	-15.3	-3.4
CS(=O)(=O)CC(C=O)C(F)F + methane (C) -> CC(C=O)CS(C)(=O)=O + FCF	exchange of groups with methane	5.0	3.0
CS(=O)(=O)CC(C=O)C(F)F + water (O) -> CS(=O)(=O)CC(C(O)O)C(F)F	hydration of the carbonyl group	-11.1	1.0
CS(=O)(=O)CC(C=O)C(F)F + methanol (CO) -> COC(O)C(CS(C)(=O)=O)C(F)F	addition of methanol to the carbonyl group	-16.1	-2.7
CS(=O)(=O)CC(C=O)C(F)F + hydroxylamine (NO) -> CS(=O)(=O)CC(C=NO)C(F)F + water (O)	oxime formation	-13.0	-11.4
CS(=O)(=O)CC(C=O)C(F)F + chlorine (ClCl) -> O=CC(CS(=O)(=O)CCl)C(F)F + hydrogen chloride (Cl)	chlorination of a saturated carbon	-23.2	-22.2
CS(=O)(=O)CC(C=O)C(F)F + methane (C) -> CC(F)F + CS(=O)(=O)CCC=O	exchange of groups with methane	-1.6	-4.4
CS(=O)(=O)CC(C=O)C(F)F + hydrogen ([H][H]) -> CS(=O)(=O)CC(CO)C(F)F	hydrogenation of the C=O bond	-20.9	-11.3
CS(=O)C(C=O)Cc1ccc([N+](=O)[O-])cc1 + chlorine (ClCl) -> CS(=O)C(Cl)(C=O)Cc1ccc([N+](=O)[O-])cc1 + hydrogen chloride (Cl)	chlorination of a saturated carbon	-26.9	-25.7
CS(=O)C(C=O)Cc1ccc([N+](=O)[O-])cc1 + chlorine (ClCl) -> CS(=O)C(C=O)Cc1ccc([N+](=O)[O-])cc1Cl + hydrogen chloride (Cl)	chlorination of the aromatic ring	-28.8	-27.6
CS(=O)C(C=O)Cc1ccc([N+](=O)[O-])cc1 + hydrogen ([H][H]) -> CS(=O)C(CO)Cc1ccc([N+](=O)[O-])cc1	hydrogenation of the C=O bond	-21.2	-11.3
CS(=O)C(C=O)Cc1ccc([N+](=O)[O-])cc1 + methylamine (CN) -> CN=CC(Cc1ccc([N+](=O)[O-])cc1)S(C)=O + water (O)	imine formation with methylamine	-7.5	-5.7
CS(=O)C(C=O)Cc1ccc([N+](=O)[O-])cc1 + hydrogen peroxide (OO) -> CS(=O)C(Cc1ccc([N+](=O)[O-])cc1)C(=O)O + water (O)	oxidation of the C(=O)-H group with hydrogen peroxide	-89.8	-87.2
CS(=O)C(C=O)Cc1ccc([N+](=O)[O-])cc1 + 3 hydrogen ([H][H]) -> CS(=O)C(C=O)Cc1ccc(N)cc1 + 2 water (O)	reduction of the nitro group with hydrogen	-109.7	-106.7
CS(=O)C(C=O)Cc1ccc([N+](=O)[O-])cc1 + chlorine (ClCl) -> CS(=O)C(C=O)C(Cl)c1ccc([N+](=O)[O-])cc1 + hydrogen chloride (Cl)	chlorination of a saturated carbon	-27.5	-26.5
CS(=O)C(C=O)Cc1ccc([N+](=O)[O-])cc1 + methanol (CO) -> COC(O)C(Cc1ccc([N+](=O)[O-])cc1)S(C)=O	addition of methanol to the carbonyl group	-15.6	-1.4
CSCC(C=O)CC(C)=O + methane (C) -> ethane (CC) + CSCC(C=O)CC=O	exchange of groups with methane	11.2	9.7
CSCC(C=O)CC(C)=O + hydrogen peroxide (OO) -> CC(=O)CC(C=O)CS(C)=O + water (O)	oxidation of the sulfur atom with hydrogen peroxide	-51.2	-50.4
CSCC(C=O)CC(C)=O + chlorine (ClCl) -> CSCC(C=O)CC(=O)CCl + hydrogen chloride (Cl)	chlorination of a saturated carbon	-24.1	-24.0
CSCC(C=O)CC(C)=O + methylamine (CN) -> CN=CC(CSC)CC(C)=O + water (O)	imine formation with methylamine	-4.7	-3.8
CSCC(C=O)CC(C)=O + methane (C) -> CC(=O)CC(C)C=O + dimethyl sulfide (CSC)	exchange of groups with methane	3.6	1.2
CSCC(C=O)CC(C)=O + methanol (CO) -> COC(O)C(CSC)CC(C)=O	addition of methanol to the carbonyl group	-10.7	2.0
CSCC(C=O)CC(C)=O + chlorine (ClCl) -> CSCC(C=O)C(Cl)C(C)=O + hydrogen chloride (Cl)	chlorination of a saturated carbon	-25.9	-25.9
CSCC(C=O)CC(C)=O + water (O) -> CSCC(C=O)CC(C)(O)O	hydration of the carbonyl group	-4.7	7.6
CSCC(F)C=O + methane (C) -> formaldehyde (C=O) + CSCC(C)F	exchange of groups with methane	5.9	4.7
CSCC(F)C=O + hydrogen peroxide (OO) -> CSCC(F)C(=O)O + water (O)	oxidation of the C(=O)-H group with hydrogen peroxide	-86.8	-85.0
CSCC(F)C=O + hydroxylamine (NO) -> CSCC(F)C=NO + water (O)	oxime formation	-13.8	-12.2
CSCC(F)C=O + hydrogen cyanide (C#N) -> CSCC(F)C(O)C#N	addition of hydrogen cyanide to the carbonyl group	-15.1	-3.7
CSCC(F)C=O + methylamine (CN) -> CN=CC(F)CSC + water (O)	imine formation with methylamine	-6.2	-4.7
CSCC(F)C=O + chlorine (ClCl) -> O=CC(F)CSCCl + hydrogen chloride (Cl)	chlorination of a saturated carbon	-27.4	-26.6
CSCC(F)C=O + methane (C) -> acetaldehyde (CC=O) + CSCCF	exchange of groups with methane	2.5	0.1
CSCC(F)C=O + hydrogen peroxide (OO) -> CS(=O)CC(F)C=O + water (O)	oxidation of the sulfur atom with hydrogen peroxide	-51.6	-50.2
C[Si](C)(C)C(C=O)CC#N + water (O) -> C[Si](C)(C)C(C=O)CC(N)=O	addition of water to the C≡N bond	-19.9	-7.9
C[Si](C)(C)C(C=O)CC#N + methane (C) -> acetonitrile (CC#N) + CC(C=O)[Si](C)(C)C	exchange of groups with methane	1.9	0.0
C[Si](C)(C)C(C=O)CC#N + water (O) -> C[Si](C)(C)C(CC#N)C(O)O	hydration of the carbonyl group	-5.1	6.8
C[Si](C)(C)C(C=O)CC#N + methanol (CO) -> COC(O)C(CC#N)[Si](C)(C)C	addition of methanol to the carbonyl group	-10.0	3.2
C[Si](C)(C)C(C=O)CC#N + methane (C) -> formaldehyde (C=O) + CC(CC#N)[Si](C)(C)C	exchange of groups with methane	13.4	12.1
C[Si](C)(C)C(C=O)CC#N + hydrogen ([H][H]) -> C[Si](C)(C)C(CO)CC#N	hydrogenation of the C=O bond	-15.2	-6.8
C[Si](C)(C)C(C=O)CC#N + hydrogen cyanide (C#N) -> C[Si](C)(C)C(CC#N)C(O)C#N	addition of hydrogen cyanide to the carbonyl group	-11.1	0.2
C[Si](C)(C)C(C=O)CC#N + chlorine (ClCl) -> C[Si](C)(CCl)C(C=O)CC#N + hydrogen chloride (Cl)	chlorination of a saturated carbon	-25.4	-24.7
C[Si](C)(C)C(C=O)CCCO + hydrogen ([H][H]) -> C[Si](C)(C)C(CO)CCCO	hydrogenation of the C=O bond	-11.1	-2.9
C[Si](C)(C)C(C=O)CCCO + hydrogen peroxide (OO) -> C[Si](C)(C)C(CCCO)C(=O)O + water (O)	oxidation of the C(=O)-H group with hydrogen peroxide	-86.2	-84.9
C[Si](C)(C)C(C=O)CCCO -> C=CCC(C=O)[Si](C)(C)C + water (O)	loss of water	10.8	-1.7
C[Si](C)(C)C(C=O)CCCO + methane (C) -> CCC(C=O)[Si](C)(C)C + ethanol (CCO)	exchange of groups with methane	5.9	2.2
C[Si](C)(C)C(C=O)CCCO + water (O) -> C[Si](C)(C)C(CCCO)C(O)O	hydration of the carbonyl group	-0.6	10.0
C[Si](C)(C)C(C=O)CCCO -> C[Si](C)(C)C(C=O)CCC=O + hydrogen ([H][H])	loss of hydrogen from the alcohol	19.5	9.4
C[Si](C)(C)C(C=O)CCCO + hydrogen cyanide (C#N) -> C[Si](C)(C)C(CCCO)C(O)C#N	addition of hydrogen cyanide to the carbonyl group	-7.4	3.0
C[Si](C)(C)C(C=O)CCCO + methanol (CO) -> COC(O)C(CCCO)[Si](C)(C)C	addition of methanol to the carbonyl group	-5.0	7.6